**Bond dissociation enthalpy by substituent (calculated, isolated molecules, 298.15 K, from a machine-learned potential, ±3 kJ/mol)**

substituent,molecule,product,bond dissociation enthalpy (kJ/mol)
hydroxy,O=C(OCO)c1cccc(Cc2ccccc2)c1,O=C(OCO)c1cc[c]c(Cc2ccccc2)c1 + [H],471.9
amino,NCOC(=O)c1cccc(Cc2ccccc2)c1,NCOC(=O)c1cc[c]c(Cc2ccccc2)c1 + [H],471.3
methyl,CCOC(=O)c1cccc(Cc2ccccc2)c1,CCOC(=O)c1cc[c]c(Cc2ccccc2)c1 + [H],471.1
chloro,O=C(OCCl)c1cccc(Cc2ccccc2)c1,O=C(OCCl)c1cc[c]c(Cc2ccccc2)c1 + [H],472.6
mercapto,O=C(OCS)c1cccc(Cc2ccccc2)c1,O=C(OCS)c1cc[c]c(Cc2ccccc2)c1 + [H],472.2